# Computed effects of one substituent (gas phase, 298.15 K, ±0.6 kcal/mol)

## Bond dissociation enthalpy

substituent: molecule; product; bond dissociation enthalpy (kcal/mol)
- tert-butyl: Cc1cccc(C(=O)NCC(C)(C)C)c1; Cc1cc[c]c(C(=O)NCC(C)(C)C)c1 + [H]; 110.8
- cyclopropyl: Cc1cccc(C(=O)NCC2CC2)c1; Cc1cc[c]c(C(=O)NCC2CC2)c1 + [H]; 110.9
- isopropyl: Cc1cccc(C(=O)NCC(C)C)c1; Cc1cc[c]c(C(=O)NCC(C)C)c1 + [H]; 110.9
- bromo: Cc1cccc(C(=O)NCBr)c1; Cc1cc[c]c(C(=O)NCBr)c1 + [H]; 110.9
- dimethylamino: Cc1cccc(C(=O)NCN(C)C)c1; Cc1cc[c]c(C(=O)NCN(C)C)c1 + [H]; 110.9
- methylthio: CSCNC(=O)c1cccc(C)c1; CSCNC(=O)c1[c]ccc(C)c1 + [H]; 111.0
- amino: Cc1cccc(C(=O)NCN)c1; Cc1cc[c]c(C(=O)NCN)c1 + [H]; 111.1
- fluoro: Cc1cccc(C(=O)NCF)c1; Cc1cc[c]c(C(=O)NCF)c1 + [H]; 111.1
- cyano: Cc1cccc(C(=O)NCC#N)c1; Cc1cc[c]c(C(=O)NCC#N)c1 + [H]; 111.1
- trifluoromethyl: Cc1cccc(C(=O)NCC(F)(F)F)c1; Cc1cc[c]c(C(=O)NCC(F)(F)F)c1 + [H]; 111.1
- benzyl: Cc1cccc(C(=O)NCCc2ccccc2)c1; Cc1cc[c]c(C(=O)NCCc2ccccc2)c1 + [H]; 111.2
- mercapto: Cc1cccc(C(=O)NCS)c1; Cc1cc[c]c(C(=O)NCS)c1 + [H]; 111.3
- acetoxy: CC(=O)OCNC(=O)c1cccc(C)c1; CC(=O)OCNC(=O)c1[c]ccc(C)c1 + [H]; 111.3
- methylsulfonyl: Cc1cccc(C(=O)NCS(C)(=O)=O)c1; Cc1cc[c]c(C(=O)NCS(C)(=O)=O)c1 + [H]; 111.4
- nitro: Cc1cccc(C(=O)NC[N+](=O)[O-])c1; Cc1cc[c]c(C(=O)NC[N+](=O)[O-])c1 + [H]; 111.4
- aminomethyl: Cc1cccc(C(=O)NCCN)c1; Cc1cc[c]c(C(=O)NCCN)c1 + [H]; 111.4
- formyl: Cc1cccc(C(=O)NCC=O)c1; Cc1cc[c]c(C(=O)NCC=O)c1 + [H]; 111.4
- methoxycarbonyl: COC(=O)CNC(=O)c1cccc(C)c1; COC(=O)CNC(=O)c1[c]ccc(C)c1 + [H]; 111.5
- acetyl: CC(=O)CNC(=O)c1cccc(C)c1; CC(=O)CNC(=O)c1[c]ccc(C)c1 + [H]; 111.5
- acetamido: CC(=O)NCNC(=O)c1cccc(C)c1; CC(=O)NCNC(=O)c1[c]ccc(C)c1 + [H]; 111.6

## Deprotonation enthalpy

substituent: molecule; product; deprotonation enthalpy (kcal/mol)
- bromo: CC(=O)OC(Br)CC1CCC1; [CH2-]C(=O)OC(Br)CC1CCC1; 357.7
- dihydroxyboryl: CC(=O)OC(CC1CCC1)B(O)O; [CH2-]C(=O)OC(CC1CCC1)B(O)O; 358.4
- 4-chlorophenyl: CC(=O)OC(CC1CCC1)c1ccc(Cl)cc1; [CH2-]C(=O)OC(CC1CCC1)c1ccc(Cl)cc1; 364.4
- tert-butyl: CC(=O)OC(CC1CCC1)C(C)(C)C; [CH2-]C(=O)OC(CC1CCC1)C(C)(C)C; 368.0
- cyclopropyl: CC(=O)OC(CC1CCC1)C1CC1; [CH2-]C(=O)OC(CC1CCC1)C1CC1; 369.5
- H: CC(=O)OCCC1CCC1; [CH2-]C(=O)OCCC1CCC1; 371.1

## Exchange of bromine for chlorine with Cl

substituent: molecule; product; reaction enthalpy (kcal/mol)
- methoxy: COC(Br)CCCl; COC(Cl)CCCl + Br; 1.6
- methyl: CC(Br)CCCl; CC(Cl)CCCl + Br; 1.8
- 2-oxopropyl: CC(=O)CC(Br)CCCl; CC(=O)CC(Cl)CCCl + Br; 1.8
- H: ClCCCBr; ClCCCCl + Br; 2.1
- 4-(trifluoromethyl)phenyl: FC(F)(F)c1ccc(C(Br)CCCl)cc1; FC(F)(F)c1ccc(C(Cl)CCCl)cc1 + Br; 2.2
- dihydroxyboryl: OB(O)C(Br)CCCl; OB(O)C(Cl)CCCl + Br; 2.5